**Computed bond strengths (gas phase, 298.15 K, ±0.4 kcal/mol)**

CSC1CCCCC1F:

| bond | radicals formed | bond dissociation enthalpy (kcal/mol) |
| --- | --- | --- |
| C-S | C[S] + FC1[CH]CCCC1 | 73.0 |
| C-S | [CH3] (methyl radical) + FC1CCCCC1[S] | 73.6 |
| C-H | CS[C]1CCCCC1F + [H] (hydrogen atom) | 92.2 |
| C-H | [CH2]SC1CCCCC1F + [H] (hydrogen atom) | 94.0 |
| C-H | CSC1[CH]CCCC1F + [H] (hydrogen atom) | 99.0 |
| C-H | CSC1C[CH]CCC1F + [H] (hydrogen atom) | 99.3 |
| C-H | CSC1CC[CH]CC1F + [H] (hydrogen atom) | 99.3 |
| C-H | CSC1CCCC[C]1F + [H] (hydrogen atom) | 99.4 |
| C-H | CSC1CCC[CH]C1F + [H] (hydrogen atom) | 100.3 |
| C-F | CSC1[CH]CCCC1 + [F] (fluorine atom) | 114.6 |

COCCl:

| bond | radicals formed | bond dissociation enthalpy (kcal/mol) |
| --- | --- | --- |
| C-Cl | [CH2]OC + [Cl] (chlorine atom) | 83.4 |
| C-O | [CH3] (methyl radical) + [O]CCl | 84.1 |
| C-O | C[O] (methoxy radical) + [CH2]Cl | 86.4 |
| C-H | CO[CH]Cl + [H] (hydrogen atom) | 96.3 |
| C-H | [CH2]OCCl + [H] (hydrogen atom) | 98.3 |